## Heats of reaction (computed, isolated molecules, 298.15 K, from a machine-learned potential, ±3 kJ/mol)

reaction	ΔH (kJ/mol)
O=CCC(O)=CC1CCC1 + ClCl → O=CCC(O)=CC1CC(Cl)C1 + Cl	-136
O=CCC(O)=CC1CCC1 + C#N → N#CC(O)CC(O)=CC1CCC1	-59
O=CCC(O)=CC1CCC1 + C → C=C(O)CC=O + CC1CCC1	21
O=CCC(O)=CC1CCC1 + Br → O=CCC(O)(Br)CC1CCC1	-72
O=CCC(O)=CC1CCC1 + [H][H] → CCC(C)C=C(O)CC=O	-148
O=CCC(O)=CC1CCC1 + O → O=CCC(O)C(O)C1CCC1	-39
O=CCC(O)=CC1CCC1 + CN → CN=CCC(O)=CC1CCC1 + O	-28
O=CCC(O)=CC1CCC1 + Cl → O=CCC(O)C(Cl)C1CCC1	-54
CC(=O)C1CCCC1[N+](=O)[O-] + [H][H] → CC(O)C1CCCC1[N+](=O)[O-]	-63
CC(=O)C1CCCC1[N+](=O)[O-] + CO → COC(C)(O)C1CCCC1[N+](=O)[O-]	-41
CC(=O)C1CCCC1[N+](=O)[O-] + ClCl → CC(=O)C1CCCC1(Cl)[N+](=O)[O-] + Cl	-104
CC(=O)C1CCCC1[N+](=O)[O-] + C#N → CC(O)(C#N)C1CCCC1[N+](=O)[O-]	-54
CC(=O)C1CCCC1[N+](=O)[O-] + NO → CC(=NO)C1CCCC1[N+](=O)[O-] + O	-42
CC(=O)C1CCCC1[N+](=O)[O-] + O → CC(O)(O)C1CCCC1[N+](=O)[O-]	-34
CC(=O)C1CCCC1[N+](=O)[O-] + ClCl → CC(=O)C1CCC(Cl)C1[N+](=O)[O-] + Cl	-121
CC(=O)C1CCCC1[N+](=O)[O-] + C → CC1CCCC1[N+](=O)[O-] + CC=O	36
CCOP(=O)(O)O + ClCl → O=P(O)(O)OCCCl + Cl	-114
CCOP(=O)(O)O + O → CCO + O=P(O)(O)O	15
CCOP(=O)(O)O + ClCl → CC(Cl)OP(=O)(O)O + Cl	-132
CCOP(=O)(O)O + C → CC + COP(=O)(O)O	25